Calculated positions (Å), relaxed molecules. Atoms in no particular order

| atom | x (Å) | y (Å) | z (Å) |
| --- | --- | --- | --- |
| C1 | -2.78 | -1.24 | -2.15 |
| C2 | -1.98 | -2.36 | -2.35 |
| C3 | 1.54 | 0.23 | 0.62 |
| H4 | -4.77 | -0.45 | -1.95 |
| C5 | 2.13 | -0.48 | -0.51 |
| C6 | 2.17 | 0.95 | 3.84 |
| H7 | 2.95 | 3.22 | 2.48 |
| H8 | 0.53 | 1.36 | 2.51 |
| H9 | -0.34 | 0.95 | -1.26 |
| H10 | -0.01 | -3.19 | -2.29 |
| C11 | -4.26 | -1.30 | -2.41 |
| C12 | -2.17 | -0.05 | -1.75 |
| C13 | 1.61 | 1.54 | 2.55 |
| H14 | 1.72 | 1.44 | 4.70 |
| H15 | -4.69 | -2.21 | -2.02 |
| H16 | -4.47 | -1.27 | -3.48 |
| C17 | -0.79 | 0.01 | -1.53 |
| C18 | 1.87 | 3.03 | 2.47 |
| H19 | 2.04 | -1.69 | -2.20 |
| H20 | -2.43 | -3.29 | -2.66 |
| H21 | -2.77 | 0.84 | -1.61 |
| H22 | 1.46 | 3.45 | 1.55 |
| C23 | -0.61 | -2.31 | -2.14 |
| H24 | 0.46 | 0.16 | 0.76 |
| H25 | 3.21 | -0.52 | -0.49 |
| H26 | 1.42 | 3.55 | 3.31 |
| C27 | 0.01 | -1.13 | -1.70 |
| H28 | 1.97 | -0.11 | 3.90 |
| H29 | 3.25 | 1.10 | 3.87 |
| C30 | 1.46 | -1.11 | -1.49 |
| N31 | 2.27 | 0.89 | 1.43 |

Bonds of each atom but hydrogen, with their lengths:
C1: C2 1.39, C11 1.50, C12 1.40
C2: C1 1.39, H20 1.08, C23 1.39
C3: C5 1.46, H24 1.09, N31 1.27
C5: C3 1.46, H25 1.08, C30 1.34
C6: C13 1.53, H14 1.09, H28 1.08, H29 1.09
C11: C1 1.50, H4 1.09, H15 1.08, H16 1.09
C12: C1 1.40, C17 1.40, H21 1.08
C13: C6 1.53, H8 1.10, C18 1.51, N31 1.45
C17: H9 1.08, C12 1.40, C27 1.40
C18: H7 1.10, C13 1.51, H22 1.09, H26 1.09
C23: C2 1.39, H10 1.08, C27 1.40
C27: C17 1.40, C23 1.40, C30 1.47
C30: C5 1.34, H19 1.08, C27 1.47
N31: C3 1.27, C13 1.45

Double bonds: C3=N31, C5=C30
Aromatic bonds: C1:C2, C1:C12, C2:C23, C12:C17, C17:C27, C23:C27

SMILES: Cc1ccc(/C=C\C=N\C(C)C)cc1

Atoms in the order of the SMILES: C11, C1, C2, C23, C27, C30, C5, C3, N31, C13, C18, C6, C17, C12


| atom | x (Å) | y (Å) | z (Å) |
| --- | --- | --- | --- |
| H1 | 0.75 | 2.26 | 2.00 |
| O2 | -1.10 | -0.26 | -2.52 |
| P3 | 1.36 | 0.60 | 0.33 |
| C4 | -1.23 | -0.09 | -1.34 |
| H5 | 0.24 | -1.19 | 1.60 |
| C6 | 2.75 | -0.58 | 0.53 |
| C7 | -2.02 | -1.76 | 0.22 |
| H8 | 0.16 | -2.91 | -0.43 |
| N9 | 0.11 | -2.04 | -0.94 |
| H10 | -2.69 | 2.75 | -1.11 |
| H11 | 1.64 | 0.92 | 2.75 |
| H12 | 2.68 | -1.34 | -0.25 |
| H13 | -2.94 | 1.56 | -2.42 |
| H14 | -0.22 | -2.23 | -1.88 |
| C15 | 1.58 | 1.57 | 1.87 |
| N16 | -2.95 | -2.31 | 0.62 |
| C17 | -2.23 | 1.98 | -1.71 |
| H18 | 3.69 | -0.04 | 0.41 |
| H19 | -0.78 | 0.23 | 1.40 |
| H20 | 2.50 | 2.15 | 1.80 |
| H21 | 2.73 | -1.06 | 1.50 |
| C22 | -0.08 | -0.43 | 0.89 |
| C23 | -0.79 | -1.11 | -0.29 |
| O24 | -1.80 | 0.97 | -0.78 |
| H25 | -1.37 | 2.37 | -2.24 |

Bonds of each atom but hydrogen, with their lengths:
O2: C4 1.20
P3: C6 1.83, C15 1.83, C22 1.86
C4: O2 1.20, C23 1.53, O24 1.33
C6: P3 1.83, H12 1.09, H18 1.09, H21 1.08
C7: N16 1.15, C23 1.48
N9: H8 1.01, H14 1.01, C23 1.45
C15: H1 1.09, P3 1.83, H11 1.10, H20 1.09
N16: C7 1.15
C17: H10 1.08, H13 1.09, O24 1.44, H25 1.08
C22: P3 1.86, H5 1.09, H19 1.09, C23 1.54
C23: C4 1.53, C7 1.48, N9 1.45, C22 1.54
O24: C4 1.33, C17 1.44

Double bond: O2=C4
Triple bond: C7#N16

SMILES: COC(=O)[C@](N)(C#N)CP(C)C

Atoms in the order of the SMILES: C17, O24, C4, O2, C23, N9, C7, N16, C22, P3, C6, C15